**Calculated acidities (gas phase, 298.15 K, from a machine-learned potential, ±0.5 kcal/mol)**

**O=S(=O)(O)Cc1ccccc1**

ion formed	atom	deprotonation enthalpy (kcal/mol)
O=S(=O)([O-])Cc1ccccc1	O	316.1
O=S(=O)(O)[CH-]c1ccccc1	C	350.5

**NC1CCC(=O)C(CO)C1**

ion formed	atom	deprotonation enthalpy (kcal/mol)
NC1C[CH-]C(=O)C(CO)C1	C	354.3
NC1CCC(=O)[C-](CO)C1	C	356.1
NC1CCC(=O)C(C[O-])C1	O	364.9
[NH-]C1CCC(=O)C(CO)C1	N	380.7

**N=C(CCO)CC(F)F**

ion formed	atom	deprotonation enthalpy (kcal/mol)
N=C(CC[O-])CC(F)F	O	359.8